Enthalpies of isomers (computed, gas phase, 298.15 K)

**C13H20N4O3 (±0.3 kcal/mol)**

isomer: ΔH relative to the lowest isomer listed (kcal/mol)
CC(C)[C@@]12CC[C@@H](/C=N/c3nnno3)C[C@H]1OCOC2: 0.0
CC(C)[C@@]12CC[C@@H](/C=N/c3nnno3)C[C@@H]1OCOC2: 1.1
CC(C)[C@@]12CC[C@@H](/C=N\c3nnno3)C[C@H]1OCOC2: 1.4
CC(C)[C@@]12CC[C@@H](/C=N\c3nnno3)C[C@@H]1OCOC2: 2.9

**C8H14N2O3 (±0.2 kcal/mol)**

CO/C(CC1CCC1)=N/C[N+](=O)[O-]: 0.0
CO/C(CC1CCC1)=N\C[N+](=O)[O-]: 3.4

**C10H18S (±0.5 kcal/mol)**

C1CC[C@@H]2CCCS[C@H]2CC1: 0.0
CC1CC[C@@H]2CSC[C@H]2CC1: 0.1
C1CC[C@@H]2CCSC[C@H]2CC1: 0.9
C1CCC[C@@H]2SCC[C@@H]2CC1: 4.5
C1CCC[C@@H]2CSC[C@H]2CC1: 5.2
C1CC[C@@H]2CCC[C@H]2CSC1: 5.4
C1CSCC[C@@H]2CCC[C@H]2C1: 6.7
C=C[C@@H]1CCSC[C@H]1C(C)C: 13.7

**C12H25N3O (±0.3 kcal/mol)**

CCO[C@@H](N)[C@@H]1C[C@H]2CC[C@@H](NN)C[C@H]2C1: 0.0
CCO[C@@H](N)[C@@H]1C[C@H]2CC[C@@H](NN)C[C@@H]2C1: 0.0
CCO[C@@H](N)[C@@H]1C[C@@H]2CC[C@@H](NN)C[C@H]2C1: 1.4
CCO[C@@H](N)[C@@H]1C[C@H]2CC[C@H](NN)C[C@H]2C1: 2.2

**C7H12ClN3O (±0.5 kcal/mol)**

CC[C@@](C)(O)Cn1ncnc1Cl: 0.0
CC(C)OCCc1nnc(Cl)[nH]1: 10.8

**C9H11NO (±0.2 kcal/mol)**

C/[N+]([O-])=C/Cc1ccccc1: 0.0
C/[N+]([O-])=C\Cc1ccccc1: 5.1

**C7H13FN4OS (±0.2 kcal/mol)**

NCc1ncsc1[C@@H](CF)[C@@H](N)NO: 0.0
NCc1ncsc1[C@@H](CF)[C@H](N)NO: 1.1

**C10H14FN5O3 (±0.3 kcal/mol)**

NC(=O)c1nc2c([nH]1)C[C@@H](F)[C@@H](N)[C@H](C(=O)O)[C@@H]2N: 0.0
NC(=O)c1nc2c([nH]1)C[C@@H](F)[C@@H](N)[C@@H](C(=O)O)[C@@H]2N: 0.1
NC(=O)c1nc2c([nH]1)C[C@@H](F)[C@@H](N)[C@@H](C(=O)O)[C@H]2N: 0.7
NC(=O)c1nc2c([nH]1)C[C@@H](F)[C@@H](N)[C@H](C(=O)O)[C@H]2N: 3.5